# Reaction enthalpies from bond strengths, computed (gas phase, 298.15 K, bond dissociation enthalpies in kJ/mol, machine-learned potential, ±2 kJ/mol)

C=CCCCCCS(C)(=O)=O + C (methane) -> C=CC (propene) + CCCCCS(C)(=O)=O
Broken: C-C in C=CCCCCCS(C)(=O)=O 420, C-H in C (methane) 438
Formed: C-C in C=CC (propene) 423, C-H in CCCCCS(C)(=O)=O 425
ΔH = 858 - 848 = 10 kJ/mol

CC(=O)CCCCCBr + C (methane) -> CCCCCCC(C)=O + Br (hydrogen bromide)
Broken: C-Br in CC(=O)CCCCCBr 300, C-H in C (methane) 438
Formed: C-C in CCCCCCC(C)=O 374, Br-H in Br (hydrogen bromide) 365
ΔH = 738 - 739 = -1 kJ/mol

CC(=O)CCCCCC(N)=O + C (methane) -> CCCCCC(N)=O + CC(C)=O (acetone)
Broken: C-C in CC(=O)CCCCCC(N)=O 362, C-H in C (methane) 438
Formed: C-C in CCCCCC(N)=O 375, C-H in CC(C)=O (acetone) 403
ΔH = 800 - 778 = 22 kJ/mol

CC(=O)CCCCCC=O + S (hydrogen sulfide) -> O=CCCCCS + CC(C)=O (acetone)
Broken: C-C in CC(=O)CCCCCC=O 352, S-H in S (hydrogen sulfide) 380
Formed: C-S in O=CCCCCS 313, C-H in CC(C)=O (acetone) 403
ΔH = 732 - 716 = 16 kJ/mol